# Geometry and vibrations of C[C@@H]1CC[C@@H](C(F)(F)F)[C@@H]1F, C7H10F4, calculated (isolated molecules, Å, at the energy minimum)

21
C7H10F4
C -0.1144 -0.5473 -2.5011
C -0.0498 -0.5360 -0.9859
C -1.3964 -0.5238 -0.2645
C -1.0134 -0.2168 1.1839
C 0.1854 0.7494 1.0673
C 1.2925 0.4094 2.0263
F 1.8170 -0.8023 1.7755
F 2.2996 1.2882 1.9593
F 0.8613 0.3949 3.2925
C 0.6498 0.6791 -0.3959
F 0.1983 1.8323 -1.0387
H -0.6073 -1.4523 -2.8530
H -0.6728 0.3121 -2.8670
H 0.8826 -0.5146 -2.9396
H 0.5156 -1.4051 -0.6335
H -1.9403 -1.4608 -0.3674
H -2.0175 0.2743 -0.6759
H -0.6992 -1.1341 1.6825
H -1.8236 0.2127 1.7668
H -0.0998 1.7781 1.2803
H 1.7324 0.6624 -0.5119

Harmonic vibrations (cm^-1): 46, 70, 146, 167, 219, 228, 254, 301, 342, 345, 418, 525, 541, 581, 604, 658, 715, 826, 865, 908, 932, 950, 969, 999, 1019, 1070, 1107, 1123, 1148, 1195, 1212, 1221, 1229, 1290, 1302, 1309, 1326, 1348, 1360, 1378, 1400, 1420, 1426, 1498, 1506, 1510, 1513, 3026, 3044, 3053, 3068, 3100, 3104, 3113, 3117, 3131, 3132
Zero-point energy: 439.1 kJ/mol
Entropy at 298.15 K (vibrations below 60 cm^-1 counted as 60): 418.3 J/(mol K)
Rotational constants (GHz): 1.899, 0.753, 0.687